Computed geometry and vibrations (isolated molecules, Å, at the energy minimum)

**COc1ccc(CC(=S)OCC(F)(F)F)cc1, C11H11F3O2S**

Frequencies (harmonic, cm-1): 14, 20, 32, 49, 64, 90, 110, 152, 196, 205, 218, 260, 289, 345, 358, 367, 417, 423, 438, 508, 524, 536, 542, 578, 626, 646, 684, 726, 770, 797, 825, 843, 860, 874, 938, 950, 977, 980, 1032, 1078, 1083, 1128, 1158, 1183, 1197, 1199, 1210, 1214, 1223, 1250, 1283, 1294, 1313, 1321, 1337, 1346, 1371, 1448, 1456, 1479, 1481, 1492, 1507, 1518, 1554, 1631, 1663, 3022, 3068, 3080, 3091, 3141, 3142, 3158, 3179, 3181, 3207, 3220
Zero-point energy: 545.3 kJ/mol
Entropy at 298.15 K (vibrations below 60 cm^-1 counted as 60): 545.6 J/(mol K)
Rotational constants (GHz): 0.580, 0.221, 0.177

28
COc1ccc(CC(=S)OCC(F)(F)F)cc1 C11H11F3O2S
C -4.379 1.338 0.439
C 2.352 -2.567 -0.448
H -0.124 0.591 -1.720
H 1.045 1.913 2.173
C -1.058 1.802 1.815
C -0.380 0.938 -0.728
H 2.219 1.190 -1.266
C 0.271 1.677 1.454
H -4.332 0.295 0.123
C 2.543 -0.309 0.197
F 2.210 -3.003 -2.761
F 0.386 -3.122 -1.625
H -2.484 0.812 -1.107
H -4.341 1.986 -0.438
O -3.338 1.645 1.346
H -5.304 1.511 0.978
C 2.084 1.070 -0.191
F 1.901 -4.639 -1.388
H 1.917 -2.875 0.501
H 3.420 -2.774 -0.439
O 2.099 -1.198 -0.701
S 3.397 -0.678 1.531
C -2.064 1.491 0.898
C 0.628 1.246 0.174
H 2.701 1.795 0.331
H -1.342 2.139 2.802
C 1.700 -3.332 -1.574
C -1.726 1.057 -0.380

**COc1ccc(CC(=S)OCCC#N)cc1, C12H13NO2S**

Frequencies (harmonic, cm-1): 18, 32, 42, 60, 69, 94, 128, 160, 182, 210, 261, 295, 315, 354, 365, 382, 391, 423, 432, 519, 526, 555, 599, 634, 646, 712, 744, 783, 825, 839, 840, 854, 872, 946, 953, 974, 1024, 1031, 1057, 1080, 1096, 1122, 1142, 1183, 1198, 1214, 1218, 1243, 1250, 1280, 1292, 1308, 1333, 1337, 1359, 1369, 1426, 1456, 1470, 1480, 1481, 1495, 1507, 1519, 1553, 1630, 1662, 2299, 3024, 3069, 3070, 3087, 3094, 3120, 3145, 3155, 3159, 3179, 3187, 3206, 3227
Zero-point energy: 603.3 kJ/mol
Entropy at 298.15 K (vibrations below 60 cm^-1 counted as 60): 531.9 J/(mol K)
Rotational constants (GHz): 0.711, 0.323, 0.254

29
COc1ccc(CC(=S)OCCC#N)cc1 C12H13NO2S
H 1.923 -3.093 -0.481
H 2.947 -1.038 0.455
H -1.432 3.435 1.877
H 3.117 1.389 0.464
H -1.603 -4.207 -2.888
S 1.772 1.316 2.970
C 1.305 1.804 1.485
C -0.243 -0.806 -1.712
O 0.166 2.439 1.188
H -0.120 1.302 -1.389
H -2.169 -2.737 -2.063
C 0.346 0.345 -1.194
H -1.004 0.488 2.572
H -1.147 -0.717 -2.293
C 2.060 -0.969 -0.160
H -1.222 -2.610 -3.566
C 1.495 0.283 -0.417
C 1.493 -2.121 -0.673
C -0.824 2.597 2.206
H -2.370 1.443 3.142
C 2.069 1.529 0.219
H 1.960 2.384 -0.449
C -2.382 1.032 1.095
H -0.343 2.821 3.155
O -0.160 -3.230 -1.894
C -1.654 1.328 2.329
C -1.358 -3.179 -2.645
C 0.333 -2.045 -1.448
N -2.956 0.817 0.115

**COc1ccc(CC(=S)OCCN)cc1, C11H15NO2S**

Frequencies (harmonic, cm-1): 20, 37, 37, 71, 82, 104, 151, 172, 204, 244, 267, 274, 300, 349, 369, 376, 424, 433, 486, 526, 527, 586, 627, 645, 712, 744, 782, 825, 841, 851, 871, 883, 913, 942, 951, 979, 1031, 1035, 1082, 1104, 1124, 1139, 1151, 1183, 1195, 1197, 1213, 1221, 1241, 1270, 1290, 1306, 1336, 1344, 1350, 1357, 1415, 1440, 1454, 1478, 1480, 1490, 1507, 1510, 1518, 1553, 1629, 1661, 1663, 3019, 3022, 3065, 3076, 3089, 3091, 3143, 3154, 3160, 3178, 3181, 3206, 3221, 3494, 3581
Zero-point energy: 653.5 kJ/mol
Entropy at 298.15 K (vibrations below 60 cm^-1 counted as 60): 520.4 J/(mol K)
Rotational constants (GHz): 0.919, 0.313, 0.272

30
COc1ccc(CC(=S)OCCN)cc1 C11H15NO2S
H -1.265 0.282 1.893
H 3.017 -1.255 2.589
H -3.149 0.281 0.369
C 0.469 -2.411 -0.246
O 2.171 -2.672 1.331
C 1.022 -2.035 0.980
C -0.888 2.982 -1.355
H -3.217 -0.849 -0.999
H 3.642 -2.916 2.673
C -0.787 -0.479 1.291
H 0.454 1.719 -2.428
C 0.512 2.522 -1.687
O -1.597 1.924 -0.680
H -1.439 3.274 -2.246
C 0.393 -1.065 1.754
H 2.068 -2.525 3.399
H 0.972 -3.168 -0.831
H 0.782 1.333 -0.054
C -2.164 0.953 -1.388
H 1.030 3.362 -2.151
S -2.344 0.903 -3.010
C 2.747 -2.312 2.572
C -0.700 -1.819 -0.689
C -1.348 -0.845 0.076
H -1.117 -2.108 -1.646
N 1.215 2.154 -0.462
H 0.797 -0.757 2.705
H -0.862 3.789 -0.628
C -2.583 -0.156 -0.455
H 2.168 1.894 -0.677

**COc1ccc(CC(=S)OC[SiH3])cc1, C10H14O2SSi**

Frequencies (harmonic, cm-1): 16, 25, 37, 62, 71, 95, 109, 168, 202, 255, 272, 288, 305, 358, 388, 422, 426, 505, 517, 525, 544, 618, 631, 648, 715, 750, 753, 784, 824, 841, 858, 873, 916, 928, 951, 954, 966, 975, 1028, 1033, 1083, 1123, 1147, 1183, 1197, 1213, 1222, 1242, 1258, 1290, 1299, 1317, 1336, 1343, 1369, 1455, 1462, 1479, 1481, 1506, 1518, 1554, 1630, 1663, 2255, 2264, 2286, 3022, 3065, 3066, 3090, 3130, 3144, 3159, 3180, 3182, 3207, 3221
Zero-point energy: 569.9 kJ/mol
Entropy at 298.15 K (vibrations below 60 cm^-1 counted as 60): 523.7 J/(mol K)
Rotational constants (GHz): 0.866, 0.295, 0.263

28
COc1ccc(CC(=S)OC[SiH3])cc1 C10H14O2SSi
H -4.432 0.396 -0.358
H -4.112 -0.543 2.561
H -1.868 -1.081 1.820
C -0.721 -0.704 -2.278
H -4.156 -1.357 -0.305
C -3.702 -0.381 -0.138
C 2.176 0.949 0.453
H 1.409 -1.936 -1.137
H -0.305 -1.540 -2.832
C 1.152 1.751 -0.053
C 0.235 1.224 -0.944
H 4.637 1.417 2.508
O 3.027 1.556 1.322
H -1.080 0.051 -2.976
C 1.337 -0.897 -0.840
C -1.886 -1.201 -1.461
H 3.056 -1.022 0.429
H -2.625 1.206 1.823
Si -3.028 -0.198 1.620
C 2.272 -0.381 0.056
H -0.558 1.853 -1.327
H 1.097 2.783 0.263
C 0.315 -0.110 -1.354
H 4.737 0.415 1.045
H 3.697 -0.086 2.401
C 4.080 0.769 1.841
O -2.641 -0.170 -1.094
S -2.116 -2.762 -1.043

**COc1ccc(COC(=S)CB(O)O)cc1, C10H13BO4S**

Frequencies (harmonic, cm-1): 17, 20, 39, 46, 61, 90, 139, 160, 203, 241, 264, 283, 298, 328, 371, 401, 422, 428, 459, 510, 523, 547, 591, 613, 634, 647, 708, 722, 746, 771, 806, 825, 839, 858, 860, 950, 978, 989, 999, 1032, 1038, 1082, 1096, 1119, 1132, 1183, 1194, 1199, 1214, 1246, 1257, 1276, 1291, 1320, 1339, 1362, 1377, 1417, 1451, 1457, 1460, 1480, 1496, 1507, 1518, 1558, 1632, 1666, 3024, 3044, 3084, 3093, 3126, 3145, 3161, 3179, 3191, 3209, 3224, 3673, 3853
Zero-point energy: 596.9 kJ/mol
Entropy at 298.15 K (vibrations below 60 cm^-1 counted as 60): 535.8 J/(mol K)
Rotational constants (GHz): 1.214, 0.181, 0.174

29
COc1ccc(COC(=S)CB(O)O)cc1 C10H13BO4S
H -3.060 3.967 -0.503
H 2.289 -0.290 1.667
C 0.630 0.787 0.830
C 0.432 -2.260 -0.017
C 0.788 -3.134 -1.174
O -1.017 4.287 -0.675
H 1.757 -2.844 -1.573
H -2.501 5.632 -0.775
C -2.299 4.706 -0.248
H 2.285 1.291 -0.447
H 0.039 -2.964 -1.952
C 1.303 1.585 -0.101
H 1.239 3.366 -1.307
S -1.006 -2.336 0.780
H -0.701 -4.630 0.379
H -2.316 4.887 0.828
O -0.124 -5.287 -0.037
H 1.510 -6.397 -1.397
H -1.165 0.567 1.968
O 1.427 -1.439 0.277
H -2.196 2.635 1.144
B 0.751 -4.699 -0.886
C 1.268 -0.466 1.341
C -0.628 1.183 1.260
H 0.688 -0.913 2.145
O 1.632 -5.464 -1.585
C 0.729 2.743 -0.588
C -0.538 3.134 -0.143
C -1.218 2.354 0.788

**COc1ccc(COC(=S)CC(C)C)cc1, C13H18O2S**

Frequencies (harmonic, cm-1): 16, 35, 44, 52, 76, 89, 126, 159, 192, 233, 242, 258, 267, 277, 308, 350, 369, 382, 394, 423, 425, 464, 522, 548, 615, 636, 646, 722, 759, 772, 825, 834, 839, 859, 888, 935, 951, 968, 977, 978, 997, 1004, 1033, 1082, 1102, 1130, 1149, 1183, 1193, 1196, 1213, 1220, 1244, 1250, 1272, 1291, 1315, 1325, 1339, 1361, 1369, 1377, 1408, 1416, 1424, 1456, 1478, 1480, 1492, 1495, 1500, 1507, 1510, 1516, 1518, 1557, 1632, 1666, 3024, 3025, 3028, 3041, 3050, 3079, 3093, 3098, 3103, 3112, 3112, 3114, 3140, 3160, 3177, 3191, 3207, 3222
Zero-point energy: 754.4 kJ/mol
Entropy at 298.15 K (vibrations below 60 cm^-1 counted as 60): 548.9 J/(mol K)
Rotational constants (GHz): 0.745, 0.253, 0.228

34
COc1ccc(COC(=S)CC(C)C)cc1 C13H18O2S
H 4.586 0.119 3.193
H -3.450 1.780 -2.896
H 4.780 1.885 3.212
H 0.388 1.523 3.159
H -0.505 0.932 -0.676
H -2.415 -1.118 -3.231
H 4.507 1.042 1.672
C 4.266 1.057 2.736
C -2.517 1.583 -3.427
C -1.233 1.482 -1.273
H -3.154 -0.477 -1.749
C -1.576 0.752 -2.565
H -2.129 1.623 -0.663
C 2.419 -0.744 1.681
H -1.332 -0.003 2.233
C 0.669 0.644 2.597
S 0.029 -2.212 -2.059
H -2.065 2.543 -3.675
H -1.680 -2.540 1.535
H 3.461 -0.967 1.516
C -0.952 -2.254 0.780
H -2.759 1.071 -4.358
O 2.885 1.283 2.943
C -0.282 -0.214 2.079
C 0.095 -1.345 1.346
H 1.750 -2.454 0.576
H -0.816 2.466 -1.489
H -0.653 0.569 -3.120
C 2.027 0.382 2.399
O -1.753 -1.567 -0.210
C -1.314 -1.496 -1.465
C -2.214 -0.616 -2.285
H -0.510 -3.140 0.329
C 1.446 -1.593 1.155